Conformers, computed (gas phase, atoms numbered as in the SMILES, hydrogens last, ±0.4 kJ/mol)

C=C[C@H]1CCCC[C@H]1CN

| conformer | shape | ΔE (kJ/mol) |
| --- | --- | --- |
| 1 | C1-C2-C3-C4 1°; C7-C8-C9-N10 -62°; C8-C9-N10-H26 177°; C2 on C3 equatorial; C9 on C8 axial | 0.00 |
| 2 | C1-C2-C3-C4 126°; C7-C8-C9-N10 -57°; C8-C9-N10-H26 74°; C2 on C3 equatorial; C9 on C8 axial | 2.17 |
| 3 | C1-C2-C3-C4 -4°; C7-C8-C9-N10 -157°; C8-C9-N10-H26 56°; C2 on C3 equatorial; C9 on C8 axial | 2.51 |
| 4 | C1-C2-C3-C4 -148°; C7-C8-C9-N10 -64°; C8-C9-N10-H26 -170°; C2 on C3 equatorial; C9 on C8 axial | 6.93 |
| 5 | C1-C2-C3-C4 -4°; C7-C8-C9-N10 69°; C8-C9-N10-H26 78°; C2 on C3 equatorial; C9 on C8 axial | 8.73 |

COC[C@](N)(O)c1ccc([N+](=O)[O-])cc1

| conformer | shape | ΔE (kJ/mol) |
| --- | --- | --- |
| 1 | C1-O2-C3-C4 179°; O2-C3-C4-N5 65°; C3-C4-N5-H21 -53°; C3-C4-O6-H23 46°; C3-C4-C7-C8 97°; hydrogen bond O6-H···O2 2.21 Å | 0.00 |
| 2 | C1-O2-C3-C4 -179°; O2-C3-C4-N5 170°; C3-C4-N5-H21 174°; C3-C4-O6-H23 -36°; C3-C4-C7-C8 112°; hydrogen bond O6-H···O2 2.08 Å | 5.58 |
| 3 | C1-O2-C3-C4 104°; O2-C3-C4-N5 168°; C3-C4-N5-H21 -67°; C3-C4-O6-H23 -34°; C3-C4-C7-C8 109°; hydrogen bond O6-H···O2 2.10 Å | 9.07 |
| 4 | C1-O2-C3-C4 -179°; O2-C3-C4-N5 -59°; C3-C4-N5-H21 40°; C3-C4-O6-H23 84°; C3-C4-C7-C8 -77° | 10.74 |

C[C@H]([C@H]1CN[C@H]2CCC[C@H]12)[C@H]1CCCC[C@@H]2CCCO[C@H]21

| conformer | shape | ΔE (kJ/mol) |
| --- | --- | --- |
| 1 | C1-C2-C3-C4 57°; C1-C2-C11-C12 -54°; C15 on C16 equatorial; C11 on C21 equatorial | 0.00 |
| 2 | C1-C2-C3-C4 58°; C1-C2-C11-C12 -55°; C15 on C16 equatorial; C11 on C21 equatorial | 2.36 |
| 3 | C1-C2-C3-C4 -74°; C1-C2-C11-C12 -178°; C15 on C16 equatorial; C11 on C21 equatorial | 4.41 |
| 4 | C1-C2-C3-C4 64°; C1-C2-C11-C12 -159°; C15 on C16 equatorial; C11 on C21 equatorial | 9.98 |
| 5 | C1-C2-C3-C4 149°; C1-C2-C11-C12 -179°; C15 on C16 equatorial; C11 on C21 equatorial | 11.34 |

C[C@H]([C@H]1CN[C@H]2CCC[C@H]12)[C@H]1CCCC[C@@H]2CCCO[C@@H]21

| conformer | shape | ΔE (kJ/mol) |
| --- | --- | --- |
| 1 | C1-C2-C3-C4 54°; C1-C2-C11-C12 -66°; C15 on C16 axial; C11 on C21 equatorial | 0.00 |
| 2 | C1-C2-C3-C4 59°; C1-C2-C11-C12 78°; C15 on C16 axial; C11 on C21 equatorial | 0.58 |
| 3 | C1-C2-C3-C4 -40°; C1-C2-C11-C12 77°; C15 on C16 axial; C11 on C21 equatorial | 5.59 |
| 4 | C1-C2-C3-C4 -43°; C1-C2-C11-C12 -60°; C15 on C16 axial; C11 on C21 equatorial | 5.86 |
| 5 | C1-C2-C3-C4 -76°; C1-C2-C11-C12 -175°; C15 on C16 axial; C11 on C21 equatorial | 9.40 |

C[C@H]([C@H]1CN[C@H]2CCC[C@@H]12)[C@H]1CCCC[C@H]2CCCO[C@H]21

| conformer | shape | ΔE (kJ/mol) |
| --- | --- | --- |
| 1 | C1-C2-C3-C4 67°; C1-C2-C11-C12 -74°; C15 on C16 axial; C11 on C21 equatorial | 0.00 |
| 2 | C1-C2-C3-C4 33°; C1-C2-C11-C12 -173°; C15 on C16 axial; C11 on C21 equatorial | 13.55 |
| 3 | C1-C2-C3-C4 44°; C1-C2-C11-C12 158°; C15 on C16 axial; C11 on C21 equatorial | 16.56 |
| 4 | C1-C2-C3-C4 48°; C1-C2-C11-C12 70°; C15 on C16 axial; C11 on C21 equatorial | 17.13 |

COC(=O)CC(=O)C[C@H](O)CN

| conformer | shape | ΔE (kJ/mol) |
| --- | --- | --- |
| 1 | C1-O2-C3-O4 0°; O2-C3-C5-C6 173°; C3-C5-C6-O7 -106°; C5-C6-C8-C9 -158°; C6-C8-C9-O10 -175°; hydrogen bond O10-H···N12 2.19 Å; hydrogen bond N12-H···O4 2.26 Å | 0.00 |
| 2 | C1-O2-C3-O4 0°; O2-C3-C5-C6 177°; C3-C5-C6-O7 -104°; C5-C6-C8-C9 -164°; C6-C8-C9-O10 -170°; hydrogen bond O10-H···N12 2.17 Å | 5.31 |
| 3 | C1-O2-C3-O4 0°; O2-C3-C5-C6 171°; C3-C5-C6-O7 -105°; C5-C6-C8-C9 -172°; C6-C8-C9-O10 -62°; hydrogen bond O10-H···O7 2.11 Å | 5.86 |
| 4 | C1-O2-C3-O4 1°; O2-C3-C5-C6 178°; C3-C5-C6-O7 -121°; C5-C6-C8-C9 133°; C6-C8-C9-O10 70°; hydrogen bond O10-H···O7 2.07 Å | 11.15 |